## Calculated effects of one substituent (isolated molecules, 298.15 K, from a machine-learned potential, ±3 kJ/mol)

### Bond dissociation enthalpy

| substituent | molecule | product | bond dissociation enthalpy (kJ/mol) |
| --- | --- | --- | --- |
| trifluoromethyl | COC(=O)c1cccc(C(=O)CC(F)(F)F)c1 | COC(=O)c1[c]c(C(=O)CC(F)(F)F)ccc1 + [H] | 472.0 |
| chloro | COC(=O)c1cccc(C(=O)CCl)c1 | COC(=O)c1[c]c(C(=O)CCl)ccc1 + [H] | 472.9 |
| amino | COC(=O)c1cccc(C(=O)CN)c1 | COC(=O)c1[c]c(C(=O)CN)ccc1 + [H] | 471.0 |
| dimethylamino | COC(=O)c1cccc(C(=O)CN(C)C)c1 | COC(=O)c1[c]c(C(=O)CN(C)C)ccc1 + [H] | 469.0 |
| ethynyl | C#CCC(=O)c1cccc(C(=O)OC)c1 | C#CCC(=O)c1[c]c(C(=O)OC)ccc1 + [H] | 473.2 |
| methyl | CCC(=O)c1cccc(C(=O)OC)c1 | CCC(=O)c1[c]c(C(=O)OC)ccc1 + [H] | 472.1 |
| fluoro | COC(=O)c1cccc(C(=O)CF)c1 | COC(=O)c1[c]c(C(=O)CF)ccc1 + [H] | 470.8 |
| isopropyl | COC(=O)c1cccc(C(=O)CC(C)C)c1 | COC(=O)c1[c]c(C(=O)CC(C)C)ccc1 + [H] | 471.7 |
| carboxy | COC(=O)c1cccc(C(=O)CC(=O)O)c1 | COC(=O)c1[c]c(C(=O)CC(=O)O)ccc1 + [H] | 472.9 |
| methylsulfonyl | COC(=O)c1cccc(C(=O)CS(C)(=O)=O)c1 | COC(=O)c1[c]c(C(=O)CS(C)(=O)=O)ccc1 + [H] | 472.6 |
| hydroxymethyl | COC(=O)c1cccc(C(=O)CCO)c1 | COC(=O)c1[c]c(C(=O)CCO)ccc1 + [H] | 472.8 |
| vinyl | C=CCC(=O)c1cccc(C(=O)OC)c1 | C=CCC(=O)c1[c]c(C(=O)OC)ccc1 + [H] | 471.1 |

| substituent | molecule | product | bond dissociation enthalpy (kJ/mol) |
| --- | --- | --- | --- |
| formyl | O=Cc1cccc(NCCO)c1 | O=Cc1c[c]cc(NCCO)c1 + [H] | 471.5 |
| cyclopropyl | OCCNc1cccc(C2CC2)c1 | OCCNc1c[c]cc(C2CC2)c1 + [H] | 468.8 |
| cyano | N#Cc1cccc(NCCO)c1 | N#Cc1c[c]cc(NCCO)c1 + [H] | 473.0 |
| vinyl | C=Cc1cccc(NCCO)c1 | C=Cc1c[c]cc(NCCO)c1 + [H] | 470.4 |
| dimethylamino | CN(C)c1cccc(NCCO)c1 | CN(C)c1c[c]cc(NCCO)c1 + [H] | 469.1 |
| methoxy | COc1cccc(NCCO)c1 | COc1c[c]cc(NCCO)c1 + [H] | 470.0 |
| trifluoromethyl | OCCNc1cccc(C(F)(F)F)c1 | OCCNc1c[c]cc(C(F)(F)F)c1 + [H] | 472.6 |
| nitro | O=[N+]([O-])c1cccc(NCCO)c1 | O=[N+]([O-])c1c[c]cc(NCCO)c1 + [H] | 473.3 |
| amino | Nc1cccc(NCCO)c1 | Nc1c[c]cc(NCCO)c1 + [H] | 470.0 |
| carboxy | O=C(O)c1cccc(NCCO)c1 | O=C(O)c1c[c]cc(NCCO)c1 + [H] | 471.6 |
| tert-butyl | CC(C)(C)c1cccc(NCCO)c1 | CC(C)(C)c1c[c]cc(NCCO)c1 + [H] | 468.7 |
| bromo | OCCNc1cccc(Br)c1 | OCCNc1c[c]cc(Br)c1 + [H] | 470.3 |

### Loss of carbon dioxide

| substituent | molecule | product | reaction enthalpy (kJ/mol) |
| --- | --- | --- | --- |
| methylsulfinyl | CS(=O)C(C(=O)O)C(=O)O | CS(=O)CC(=O)O + O=C=O | -32.9 |
| 2-thienyl | O=C(O)C(C(=O)O)c1cccs1 | O=C(O)Cc1cccs1 + O=C=O | -46.1 |
| carbamoyl | NC(=O)C(C(=O)O)C(=O)O | NC(=O)CC(=O)O + O=C=O | -22.5 |
| trimethylsilyl | C[Si](C)(C)C(C(=O)O)C(=O)O | C[Si](C)(C)CC(=O)O + O=C=O | -25.4 |
| aminomethyl | NCC(C(=O)O)C(=O)O | NCCC(=O)O + O=C=O | -27.7 |
| chloro | O=C(O)C(Cl)C(=O)O | O=C(O)CCl + O=C=O | -55.6 |
| isopropyl | CC(C)C(C(=O)O)C(=O)O | CC(C)CC(=O)O + O=C=O | -41.8 |
| methyl | CC(C(=O)O)C(=O)O | CCC(=O)O + O=C=O | -42.6 |
| methoxymethyl | COCC(C(=O)O)C(=O)O | COCCC(=O)O + O=C=O | -33.9 |
| amino | NC(C(=O)O)C(=O)O | NCC(=O)O + O=C=O | -23.1 |
| acetoxy | CC(=O)OC(C(=O)O)C(=O)O | CC(=O)OCC(=O)O + O=C=O | -52.1 |
| phenyl | O=C(O)C(C(=O)O)c1ccccc1 | O=C(O)Cc1ccccc1 + O=C=O | -42.8 |